Computed positions (Å), relaxed molecules. Atoms in no particular order

atom	x (Å)	y (Å)	z (Å)
C1	0.330	-0.904	0.441
C2	1.925	-2.680	0.047
H3	1.958	-0.448	-2.504
F4	4.496	-1.991	-1.950
C5	-0.947	2.228	1.599
H6	-2.421	-1.087	0.152
C7	3.351	-2.688	-2.016
F8	2.993	-2.711	-3.307
H9	-2.009	4.342	0.238
H10	2.399	-3.598	0.359
C11	-2.039	-0.161	0.564
F12	3.641	-3.945	-1.663
H13	0.661	-2.549	1.774
H14	-0.874	-0.897	2.176
H15	-3.020	2.647	1.643
C16	-0.733	-0.249	1.303
Cl17	-1.182	3.030	-1.514
C18	-2.718	0.970	0.386
H19	-0.536	3.161	1.966
C20	-2.304	3.378	-0.168
H21	0.685	1.123	2.295
H22	-3.295	3.461	-0.607
C23	0.703	-0.315	-0.770
C24	0.948	-2.085	0.838
H25	-3.649	0.950	-0.169
H26	0.224	0.603	-1.083
C27	2.284	-2.087	-1.155
C28	-2.276	2.301	0.912
C29	1.673	-0.902	-1.566
C30	-0.269	1.097	1.782

Bonds of each atom but hydrogen, with their lengths:
C1: C16 1.517, C23 1.397, C24 1.391
C2: H10 1.079, C24 1.391, C27 1.388
F4: C7 1.342
C5: H19 1.084, C28 1.498, C30 1.331
C7: F4 1.342, F8 1.340, F12 1.337, C27 1.497
F8: C7 1.340
C11: H6 1.083, C16 1.503, C18 1.331
F12: C7 1.337
C16: C1 1.517, C11 1.503, H14 1.096, C30 1.502
Cl17: C20 1.787
C18: C11 1.331, H25 1.084, C28 1.498
C20: H9 1.087, Cl17 1.787, H22 1.087, C28 1.525
C23: C1 1.397, H26 1.082, C29 1.385
C24: C1 1.391, C2 1.391, H13 1.083
C27: C2 1.388, C7 1.497, C29 1.395
C28: C5 1.498, H15 1.099, C18 1.498, C20 1.525
C29: H3 1.080, C23 1.385, C27 1.395
C30: C5 1.331, C16 1.502, H21 1.083

Double bonds: C5=C30, C11=C18
Aromatic bonds: C1:C23, C1:C24, C2:C24, C2:C27, C23:C29, C27:C29

C28 [C@H]: H15, C20, C5 anticlockwise seen from C18

SMILES: FC(F)(F)c1ccc([C@@H]2C=C[C@H](CCl)C=C2)cc1

Atoms in the order of the SMILES: F4, C7, F8, F12, C27, C2, C24, C1, C16, C11, C18, C28, C20, Cl17, C5, C30, C23, C29

atom	x (Å)	y (Å)	z (Å)
C1	-1.339	1.540	-0.803
F2	-3.235	0.809	-4.398
H3	-1.902	2.078	-2.805
O4	3.648	-1.644	1.030
C5	3.924	-0.527	1.896
C6	-2.305	0.014	-2.385
H7	3.586	-0.651	2.915
H8	1.182	1.589	0.737
C9	0.862	0.844	1.470
O10	1.374	1.268	2.717
H11	-1.695	-1.532	0.562
C12	-1.850	1.289	-2.070
H13	3.222	0.115	-0.078
H14	-1.006	1.773	1.881
H15	1.813	-2.125	2.049
C16	-2.252	-1.003	-1.439
H17	-0.980	0.043	2.221
C18	-1.274	0.532	0.158
C19	-2.813	-0.289	-3.763
H20	4.904	-0.088	1.762
C21	-0.670	0.806	1.506
C22	2.942	-0.413	0.827
H23	-0.995	2.536	-0.555
H24	0.982	-0.854	0.161
F25	-1.861	-0.840	-4.530
H26	-2.616	-1.990	-1.686
C27	-1.739	-0.742	-0.176
O28	1.185	-1.398	2.144
C29	1.459	-0.503	1.083
H30	1.283	0.514	3.310
F31	-3.834	-1.153	-3.740

Bonds of each atom but hydrogen, with their lengths:
C1: C12 1.389, C18 1.394, H23 1.083
F2: C19 1.337
O4: C5 1.440, C22 1.434
C5: O4 1.440, H7 1.081, H20 1.082, C22 1.456
C6: C12 1.390, C16 1.390, C19 1.500
C9: H8 1.093, O10 1.413, C21 1.533, C29 1.523
O10: C9 1.413, H30 0.964
C12: C1 1.389, H3 1.080, C6 1.390
C16: C6 1.390, H26 1.081, C27 1.388
C18: C1 1.394, C21 1.502, C27 1.397
C19: F2 1.337, C6 1.500, F25 1.341, F31 1.338
C21: C9 1.533, H14 1.090, H17 1.091, C18 1.502
C22: O4 1.434, C5 1.456, H13 1.085, C29 1.508
F25: C19 1.341
C27: H11 1.082, C16 1.388, C18 1.397
O28: H15 0.965, C29 1.415
C29: C9 1.523, C22 1.508, H24 1.096, O28 1.415
F31: C19 1.338

Aromatic bonds: C1:C12, C1:C18, C6:C12, C6:C16, C16:C27, C18:C27

C29 [C@H]: H24, C22, C9 anticlockwise seen from O28
C9 [C@H]: H8, O10, C21 anticlockwise seen from C29

SMILES: O[C@H]([C@H]1CO1)[C@H](O)Cc1ccc(C(F)(F)F)cc1

Atoms in the order of the SMILES: O28, C29, C22, C5, O4, C9, O10, C21, C18, C1, C12, C6, C19, F2, F31, F25, C16, C27

atom	x (Å)	y (Å)	z (Å)
H1	1.189	-4.046	1.810
H2	0.410	3.288	0.069
H3	-0.550	2.578	1.364
C4	0.670	-1.012	0.411
C5	0.699	-1.994	1.393
C6	0.188	0.341	0.732
H7	1.888	-2.942	-2.079
C8	1.545	-2.649	-1.096
H9	-1.978	3.940	-0.230
H10	-0.122	0.511	1.770
C11	1.157	-3.265	1.062
N12	0.132	1.258	-0.145
C13	-1.617	2.942	-0.446
H14	1.099	-0.614	-1.655
H15	-1.937	1.169	-1.535
C16	-0.365	2.548	0.281
H17	-3.181	2.519	-1.782
H18	0.372	-1.779	2.402
C19	1.107	-1.354	-0.868
C20	-2.282	2.165	-1.298
N21	1.577	-3.604	-0.157

Bonds of each atom but hydrogen, with their lengths:
C4: C5 1.389, C6 1.472, C19 1.394
C5: C4 1.389, C11 1.391, H18 1.082
C6: C4 1.472, H10 1.097, N12 1.270
C8: H7 1.082, C19 1.386, N21 1.340
C11: H1 1.082, C5 1.391, N21 1.333
N12: C6 1.270, C16 1.447
C13: H9 1.083, C16 1.500, C20 1.331
C16: H2 1.092, H3 1.099, N12 1.447, C13 1.500
C19: C4 1.394, C8 1.386, H14 1.080
C20: C13 1.331, H15 1.080, H17 1.081
N21: C8 1.340, C11 1.333

Double bonds: C6=N12, C13=C20
Aromatic bonds: C4:C5, C4:C19, C5:C11, C8:C19, C8:N21, C11:N21

N12=C6 E: C16 and C4 on opposite sides

SMILES: C=CC/N=C/c1ccncc1

Atoms in the order of the SMILES: C20, C13, C16, N12, C6, C4, C19, C8, N21, C11, C5